Conformers, calculated (gas phase, atoms numbered as in the SMILES, hydrogens last, ±0.004 eV):

C=C(C)C[C@@](O)(C=O)OC:

| conformer | shape | relative energy (eV) |
| --- | --- | --- |
| 1 | C1-C2-C4-C5 -109°; C2-C4-C5-O6 -74°; C4-C5-O6-H18 135°; C4-C5-C7-O8 -131°; C4-C5-O9-C10 170°; hydrogen bond O6-H···O8 2.04 Å | 0.000 |
| 2 | C1-C2-C4-C5 100°; C2-C4-C5-O6 -179°; C4-C5-O6-H18 126°; C4-C5-C7-O8 -120°; C4-C5-O9-C10 172°; hydrogen bond O6-H···O8 2.02 Å | 0.025 |
| 3 | C1-C2-C4-C5 -110°; C2-C4-C5-O6 -77°; C4-C5-O6-H18 143°; C4-C5-C7-O8 -126°; C4-C5-O9-C10 62°; hydrogen bond O6-H···O8 2.09 Å | 0.028 |
| 4 | C1-C2-C4-C5 13°; C2-C4-C5-O6 -71°; C4-C5-O6-H18 143°; C4-C5-C7-O8 -139°; C4-C5-O9-C10 168°; hydrogen bond O6-H···O8 2.09 Å | 0.051 |
| 5 | C1-C2-C4-C5 87°; C2-C4-C5-O6 -66°; C4-C5-O6-H18 125°; C4-C5-C7-O8 -122°; C4-C5-O9-C10 171°; hydrogen bond O6-H···O8 2.05 Å | 0.054 |

C=C(C)C[C@@](O)(CC#N)OC:

| conformer | shape | relative energy (eV) |
| --- | --- | --- |
| 1 | C1-C2-C4-C5 -91°; C2-C4-C5-O6 55°; C4-C5-O6-H19 -39°; C4-C5-C7-C8 -57°; C4-C5-O10-C11 176° | 0.000 |
| 2 | C1-C2-C4-C5 108°; C2-C4-C5-O6 -172°; C4-C5-O6-H19 177°; C4-C5-C7-C8 -169°; C4-C5-O10-C11 62° | 0.021 |
| 3 | C1-C2-C4-C5 -106°; C2-C4-C5-O6 -69°; C4-C5-O6-H19 -174°; C4-C5-C7-C8 57°; C4-C5-O10-C11 52° | 0.054 |
| 4 | C1-C2-C4-C5 -17°; C2-C4-C5-O6 178°; C4-C5-O6-H19 178°; C4-C5-C7-C8 -171°; C4-C5-O10-C11 53° | 0.058 |
| 5 | C1-C2-C4-C5 100°; C2-C4-C5-O6 -175°; C4-C5-O6-H19 -48°; C4-C5-C7-C8 -54°; C4-C5-O10-C11 -180° | 0.058 |